## Conformers, computed (gas phase, atoms numbered as in the SMILES, hydrogens last, machine-learned potential, ±0.1 kcal/mol)

### CN(C)COC(=O)c1cccc(C2CC2)c1

| conformer | shape | energy above the lowest (kcal/mol) |
| --- | --- | --- |
| 1 | C1-N2-C4-O5 -65°; N2-C4-O5-C6 174°; C4-O5-C6-O7 0°; O5-C6-C8-C9 178°; C11-C12-C13-C14 145° | 0.00 |
| 2 | C1-N2-C4-O5 -65°; N2-C4-O5-C6 180°; C4-O5-C6-O7 0°; O5-C6-C8-C9 0°; C11-C12-C13-C14 -35° | 0.08 |
| 3 | C1-N2-C4-O5 61°; N2-C4-O5-C6 99°; C4-O5-C6-O7 4°; O5-C6-C8-C9 2°; C11-C12-C13-C14 51° | 0.75 |
| 4 | C1-N2-C4-O5 -65°; N2-C4-O5-C6 180°; C4-O5-C6-O7 0°; O5-C6-C8-C9 0°; C11-C12-C13-C14 123° | 1.11 |

### CN(C)COC(=O)c1cccc(C=O)c1

| conformer | shape | energy above the lowest (kcal/mol) |
| --- | --- | --- |
| 1 | C1-N2-C4-O5 -68°; N2-C4-O5-C6 100°; C4-O5-C6-O7 4°; O5-C6-C8-C9 -177°; C11-C12-C13-O14 0° | 0.00 |
| 2 | C1-N2-C4-O5 -65°; N2-C4-O5-C6 -180°; C4-O5-C6-O7 0°; O5-C6-C8-C9 0°; C11-C12-C13-O14 0° | 0.33 |
| 3 | C1-N2-C4-O5 65°; N2-C4-O5-C6 179°; C4-O5-C6-O7 0°; O5-C6-C8-C9 -180°; C11-C12-C13-O14 180° | 0.38 |
| 4 | C1-N2-C4-O5 65°; N2-C4-O5-C6 180°; C4-O5-C6-O7 0°; O5-C6-C8-C9 0°; C11-C12-C13-O14 180° | 1.16 |

### CN(C)COC(=O)c1cccc(CO)c1

| conformer | shape | energy above the lowest (kcal/mol) |
| --- | --- | --- |
| 1 | C1-N2-C4-O5 68°; N2-C4-O5-C6 -100°; C4-O5-C6-O7 -2°; O5-C6-C8-C9 0°; C11-C12-C13-O14 51° | 0.00 |
| 2 | C1-N2-C4-O5 -65°; N2-C4-O5-C6 179°; C4-O5-C6-O7 0°; O5-C6-C8-C9 0°; C11-C12-C13-O14 47° | 0.35 |
| 3 | C1-N2-C4-O5 -65°; N2-C4-O5-C6 179°; C4-O5-C6-O7 0°; O5-C6-C8-C9 179°; C11-C12-C13-O14 -46° | 0.46 |
| 4 | C1-N2-C4-O5 66°; N2-C4-O5-C6 -179°; C4-O5-C6-O7 1°; O5-C6-C8-C9 2°; C11-C12-C13-O14 15° | 1.07 |
| 5 | C1-N2-C4-O5 -65°; N2-C4-O5-C6 -179°; C4-O5-C6-O7 0°; O5-C6-C8-C9 0°; C11-C12-C13-O14 103° | 1.89 |

### CN(C)c1cccc(C(=O)OCC(=O)O)c1

| conformer | shape | energy above the lowest (kcal/mol) |
| --- | --- | --- |
| 1 | C1-N2-C4-C5 164°; C7-C8-C9-O10 -176°; C8-C9-O11-C12 -177°; C9-O11-C12-C13 74°; O11-C12-C13-O14 6° | 0.00 |
| 2 | C1-N2-C4-C5 -165°; C7-C8-C9-O10 178°; C8-C9-O11-C12 -177°; C9-O11-C12-C13 73°; O11-C12-C13-O14 6° | 0.06 |
| 3 | C1-N2-C4-C5 -163°; C7-C8-C9-O10 5°; C8-C9-O11-C12 -177°; C9-O11-C12-C13 75°; O11-C12-C13-O14 6° | 0.28 |
| 4 | C1-N2-C4-C5 18°; C7-C8-C9-O10 -176°; C8-C9-O11-C12 -179°; C9-O11-C12-C13 70°; O11-C12-C13-O14 -168° | 0.59 |
| 5 | C1-N2-C4-C5 18°; C7-C8-C9-O10 4°; C8-C9-O11-C12 -179°; C9-O11-C12-C13 70°; O11-C12-C13-O14 -168° | 0.90 |

### CN(C)c1cccc(C(=O)OCC(F)(F)F)c1

| conformer | shape | energy above the lowest (kcal/mol) |
| --- | --- | --- |
| 1 | C1-N2-C4-C5 166°; C7-C8-C9-O10 -179°; C8-C9-O11-C12 180°; C9-O11-C12-C13 180°; O11-C12-C13-F14 -60° | 0.00 |
| 2 | C1-N2-C4-C5 -17°; C7-C8-C9-O10 -1°; C8-C9-O11-C12 180°; C9-O11-C12-C13 180°; O11-C12-C13-F14 -180° | 0.09 |
| 3 | C1-N2-C4-C5 -163°; C7-C8-C9-O10 -179°; C8-C9-O11-C12 178°; C9-O11-C12-C13 -102°; O11-C12-C13-F14 59° | 0.38 |
| 4 | C1-N2-C4-C5 -18°; C7-C8-C9-O10 -3°; C8-C9-O11-C12 176°; C9-O11-C12-C13 -106°; O11-C12-C13-F14 179° | 0.61 |

### CN(C)c1cccc(C(=O)OCC2CC2)c1

| conformer | shape | energy above the lowest (kcal/mol) |
| --- | --- | --- |
| 1 | C1-N2-C4-C5 -19°; C7-C8-C9-O10 178°; C8-C9-O11-C12 -179°; C9-O11-C12-C13 94°; O11-C12-C13-C14 -154° | 0.00 |
| 2 | C1-N2-C4-C5 -163°; C7-C8-C9-O10 -176°; C8-C9-O11-C12 -179°; C9-O11-C12-C13 79°; O11-C12-C13-C14 146° | 0.04 |
| 3 | C1-N2-C4-C5 19°; C7-C8-C9-O10 -177°; C8-C9-O11-C12 180°; C9-O11-C12-C13 -179°; O11-C12-C13-C14 -151° | 0.10 |
| 4 | C1-N2-C4-C5 -162°; C7-C8-C9-O10 -3°; C8-C9-O11-C12 178°; C9-O11-C12-C13 -77°; O11-C12-C13-C14 -145° | 0.32 |
| 5 | C1-N2-C4-C5 -163°; C7-C8-C9-O10 1°; C8-C9-O11-C12 180°; C9-O11-C12-C13 -180°; O11-C12-C13-C14 -151° | 0.36 |